# Vibrations (computed, isolated molecules, harmonic)

## N#Cc1ccc(C/N=C/c2ccc(N)cc2)cc1, C15H13N3

Harmonic vibrations (cm^-1): 17, 22, 33, 75, 88, 131, 142, 199, 232, 239, 267, 313, 350, 379, 404, 407, 420, 429, 439, 509, 525, 550, 552, 577, 620, 650, 658, 710, 725, 740, 811, 829, 834, 839, 848, 857, 881, 953, 971, 985, 991, 996, 1024, 1031, 1040, 1077, 1096, 1130, 1143, 1189, 1195, 1217, 1226, 1254, 1258, 1307, 1315, 1329, 1337, 1359, 1371, 1408, 1443, 1472, 1485, 1547, 1560, 1612, 1627, 1655, 1661, 1672, 1700, 2279, 2959, 2996, 3056, 3168, 3174, 3177, 3186, 3199, 3205, 3208, 3214, 3577, 3683
Zero-point energy: 154.4 kcal/mol
Entropy at 298.15 K (vibrations below 60 cm^-1 counted as 60): 527.3 J/(mol K)
Rotational constants (GHz): 1.222, 0.135, 0.127

## N#Cc1ccc(C/N=C\c2ccc(N)cc2)cc1, C15H13N3

Harmonic vibrations (cm^-1): 16, 23, 38, 82, 86, 135, 148, 201, 228, 274, 312, 325, 361, 395, 406, 412, 421, 428, 442, 503, 548, 551, 564, 579, 635, 654, 661, 713, 722, 742, 808, 828, 833, 835, 849, 860, 868, 950, 972, 977, 984, 995, 1017, 1031, 1040, 1051, 1090, 1128, 1150, 1194, 1201, 1215, 1224, 1225, 1269, 1306, 1319, 1330, 1330, 1362, 1373, 1420, 1442, 1471, 1505, 1546, 1557, 1611, 1624, 1654, 1660, 1672, 1686, 2280, 3010, 3058, 3086, 3170, 3176, 3177, 3186, 3201, 3205, 3208, 3216, 3579, 3686
Zero-point energy: 154.8 kcal/mol
Entropy at 298.15 K (vibrations below 60 cm^-1 counted as 60): 521.8 J/(mol K)
Rotational constants (GHz): 0.784, 0.200, 0.174